**Conformers, computed (gas phase, atoms numbered as in the SMILES, hydrogens last, ±0.4 kJ/mol)**

**COc1coc(C(C)(C)C)c1N(C)c1ccsn1**

conformer,shape,ΔE (kJ/mol)
1,C1-O2-C3-C4 -1°; O5-C6-C7-C8 -58°; C6-C11-N12-C13 -106°; C11-N12-C14-C15 -22°,0.0
2,C1-O2-C3-C4 1°; O5-C6-C7-C8 -177°; C6-C11-N12-C13 -110°; C11-N12-C14-C15 -19°,0.0
3,C1-O2-C3-C4 0°; O5-C6-C7-C8 -154°; C6-C11-N12-C13 -105°; C11-N12-C14-C15 -18°,1.2
4,C1-O2-C3-C4 -2°; O5-C6-C7-C8 -171°; C6-C11-N12-C13 -121°; C11-N12-C14-C15 165°,6.9
5,C1-O2-C3-C4 -123°; O5-C6-C7-C8 -53°; C6-C11-N12-C13 -113°; C11-N12-C14-C15 -14°,7.5

**COc1coc(COc2sccc2COCCCc2nnn[nH]2)n1**

conformer,shape,ΔE (kJ/mol)
1,C1-O2-C3-C4 0°; O5-C6-C7-O8 -56°; C6-C7-O8-C9 -64°; C7-O8-C9-S10 95°; C12-C13-C14-O15 -106°; hydrogen bond N23-H···N24 1.92 Å,0.0
2,C1-O2-C3-C4 -180°; O5-C6-C7-O8 120°; C6-C7-O8-C9 -66°; C7-O8-C9-S10 -71°; C12-C13-C14-O15 -75°; hydrogen bond N23-H···N24 1.94 Å,7.5
3,C1-O2-C3-C4 -176°; O5-C6-C7-O8 -69°; C6-C7-O8-C9 148°; C7-O8-C9-S10 -84°; C12-C13-C14-O15 133°; hydrogen bond N23-H···N24 1.92 Å,9.9
4,C1-O2-C3-C4 0°; O5-C6-C7-O8 113°; C6-C7-O8-C9 -55°; C7-O8-C9-S10 -67°; C12-C13-C14-O15 -108°,14.0
5,C1-O2-C3-C4 180°; O5-C6-C7-O8 -80°; C6-C7-O8-C9 -178°; C7-O8-C9-S10 4°; C12-C13-C14-O15 72°; hydrogen bond N23-H···O15 1.90 Å,24.0

**COc1coc(N(C)[C@@H]2CC[C@H](S)CC2)c1**

conformer,shape,ΔE (kJ/mol)
1,C1-O2-C3-C4 1°; O5-C6-N7-C8 -180°; C6-N7-C9-C10 -153°; C11-C12-S13-H30 175°; N7 on C9 equatorial; S13 on C12 axial,0.0
2,C1-O2-C3-C4 0°; O5-C6-N7-C8 -72°; C6-N7-C9-C10 173°; C11-C12-S13-H30 -64°; N7 on C9 axial; S13 on C12 equatorial,3.3
3,C1-O2-C3-C4 0°; O5-C6-N7-C8 31°; C6-N7-C9-C10 -78°; C11-C12-S13-H30 61°; N7 on C9 equatorial; S13 on C12 axial,3.4
4,C1-O2-C3-C4 -1°; O5-C6-N7-C8 178°; C6-N7-C9-C10 80°; C11-C12-S13-H30 63°; N7 on C9 equatorial; S13 on C12 axial,5.6
5,C1-O2-C3-C4 174°; O5-C6-N7-C8 179°; C6-N7-C9-C10 -154°; C11-C12-S13-H30 176°; N7 on C9 equatorial; S13 on C12 axial,8.7

**COc1coc(NC(=O)CN)c1C#Cc1nnno1**

conformer,shape,ΔE (kJ/mol)
1,C1-O2-C3-C4 0°; O5-C6-N7-C8 0°; C6-N7-C8-O9 0°; N7-C8-C10-N11 12°; C8-C10-N11-H27 96°; hydrogen bond N7-H···N11 2.06 Å,0.0
2,C1-O2-C3-C4 0°; O5-C6-N7-C8 -140°; C6-N7-C8-O9 -3°; N7-C8-C10-N11 8°; C8-C10-N11-H27 93°; hydrogen bond N7-H···N11 2.12 Å,0.0
3,C1-O2-C3-C4 126°; O5-C6-N7-C8 37°; C6-N7-C8-O9 -7°; N7-C8-C10-N11 -16°; C8-C10-N11-H27 147°; hydrogen bond N7-H···N11 2.06 Å,9.8
4,C1-O2-C3-C4 0°; O5-C6-N7-C8 13°; C6-N7-C8-O9 177°; N7-C8-C10-N11 177°; C8-C10-N11-H27 -59°,10.5
5,C1-O2-C3-C4 -1°; O5-C6-N7-C8 11°; C6-N7-C8-O9 -1°; N7-C8-C10-N11 -179°; C8-C10-N11-H27 -56°,13.0